A relaxed molecule: calculated positions (Å); atoms in the order of the SMILES, hydrogens last

C[S@@](=O)C=C=CC(C)(C)C

{"atoms": ["C", "S", "O", "C", "C", "C", "C", "C", "C", "C", "H", "H", "H", "H", "H", "H", "H", "H", "H", "H", "H", "H", "H", "H"],
 "positions": [[-2.032, -3.169, 0.043], [-0.917, -2.766, 1.396], [0.448, -2.754, 0.831], [-1.456, -1.059, 1.542], [-0.571, -0.119, 1.362], [0.406, 0.715, 1.129], [0.785, 1.245, -0.237], [-0.074, 0.62, -1.328], [2.254, 0.887, -0.475], [0.617, 2.765, -0.24], [-1.803, -2.512, -0.794], [-1.847, -4.208, -0.22], [-3.063, -3.042, 0.372], [-2.493, -0.895, 1.806], [1.009, 1.054, 1.967], [-1.13, 0.846, -1.176], [0.048, -0.463, -1.34], [0.222, 1.012, -2.302], [2.58, 1.269, -1.443], [2.393, -0.193, -0.46], [2.891, 1.327, 0.295], [0.941, 3.177, -1.196], [1.216, 3.225, 0.547], [-0.425, 3.04, -0.081]]}

Angles: C1–S2–O3 107°, C1–S2–C4 95°, O3–S2–C4 107°, S2–C4–C5 118°, C4–C5–C6 173°, C5–C6–C7 125°, C6–C7–C8 111°, C6–C7–C9 107°, C6–C7–C10 109°, C8–C7–C9 110°, C8–C7–C10 110°, C9–C7–C10 110°